Geometry, calculated (isolated molecules, Å, at the energy minimum)

C=C[C@@H]1CCCC[C@@H]1C(F)(F)F, C9H13F3

Rotational constants (GHz): 1.239, 0.815, 0.600

25
C=C[C@@H]1CCCC[C@@H]1C(F)(F)F
H -0.330 -0.655 2.253
H 1.333 1.823 1.631
F -1.813 0.825 -1.934
F 0.005 0.457 -3.030
C -0.455 1.514 0.482
H 1.254 -0.284 2.898
C 0.224 0.833 -0.705
C 1.270 -0.837 0.818
H -1.453 1.097 0.622
C 0.450 -0.673 -0.473
H 1.046 -1.056 -1.304
C 0.372 1.316 1.749
C -0.512 1.128 -1.992
C -0.816 -1.479 -0.420
H -0.580 2.577 0.272
H -1.971 -3.089 -1.134
F -0.434 2.434 -2.298
H -1.557 -1.206 0.323
C -1.058 -2.518 -1.217
C 0.618 -0.164 2.021
H 1.210 1.287 -0.843
H 2.257 -0.393 0.658
H -0.131 1.782 2.596
H 1.422 -1.900 1.007
H -0.350 -2.818 -1.979

C=C[C@@H]1CCCC[C@H]1C(F)(F)F, C9H13F3

Rotational constants (GHz): 1.146, 0.860, 0.563

25
C=C[C@@H]1CCCC[C@H]1C(F)(F)F
F -2.118 -1.412 1.084
H -0.738 -0.106 -2.515
H 0.156 -0.494 2.171
H 0.991 1.871 1.522
F -0.795 -3.093 0.827
C -0.458 0.406 -0.387
H 2.467 2.029 0.586
C 0.776 1.307 -0.539
H -2.910 1.468 -1.035
C 1.593 1.396 0.743
H 2.688 -0.432 0.470
C 2.012 0.009 1.208
H 1.402 0.910 -1.345
H -1.099 0.834 0.390
C -0.011 -0.988 0.087
H 2.563 0.068 2.147
H 0.444 2.296 -0.856
C 0.799 -0.894 1.382
H 0.609 -1.445 -0.691
C -1.220 0.389 -1.677
H 1.109 -1.890 1.695
F -1.782 -2.242 -0.877
H -2.897 0.969 -2.814
C -2.402 0.975 -1.854
C -1.181 -1.930 0.276

C#C[C@@](N)(C#N)Cc1ccc(OC)cc1, C12H12N2O

Rotational constants (GHz): 1.564, 0.300, 0.275

27
C#C[C@@](N)(C#N)Cc1ccc(OC)cc1
C 0.816 0.217 2.384
O 1.252 0.660 3.591
H -1.136 -1.804 -1.525
C 0.127 -0.717 -0.170
H 2.846 0.048 1.739
C -0.852 -0.419 0.771
N -2.590 1.352 -1.730
H 0.802 1.266 5.449
C -0.483 -0.026 -2.543
N 0.709 0.810 -2.607
C -0.522 0.046 2.043
C -0.985 -1.044 -4.962
C -0.237 -1.189 -1.549
C 1.467 -0.543 0.194
H 2.246 -0.775 -0.521
C -1.683 0.737 -2.102
H 0.576 1.552 -3.283
H -1.311 0.267 2.744
H 0.571 -1.780 -1.979
H -1.896 -0.545 0.516
C 1.812 -0.082 1.452
C 0.265 0.948 4.563
H 0.870 1.236 -1.702
H -1.181 -1.452 -5.922
C -0.759 -0.576 -3.876
H -0.396 1.750 4.230
H -0.329 0.062 4.795

CO[C@@H]1NC[C@@H]2CNC[C@@H](P(C)C)[C@H]21, C10H21N2OP

Rotational constants (GHz): 0.753, 0.556, 0.368

35
CO[C@@H]1NC[C@@H]2CNC[C@@H](P(C)C)[C@H]21
N -2.414 -1.520 0.520
C -0.414 1.056 2.622
H 1.631 0.977 -2.035
H -0.760 -2.751 0.496
H -2.377 -1.309 -2.826
H 0.612 -0.977 1.450
H 1.411 -0.514 -2.961
H -0.139 0.349 3.410
H -1.454 -0.477 -4.071
H -1.035 1.831 3.069
O 2.433 0.454 0.735
H -2.938 -0.911 -0.097
H 0.961 1.618 -0.066
H -1.541 1.056 0.799
C -1.376 -0.991 -3.113
C -0.162 -0.969 -0.531
N 0.805 1.651 2.034
H -1.556 -2.569 -1.054
H 0.820 1.033 -3.604
H 3.236 2.152 -0.141
H 3.337 2.083 1.637
H -2.995 -0.399 2.178
C 0.953 0.441 -2.698
H 0.654 2.631 1.854
C -2.074 -0.785 1.740
H -0.743 -1.872 -3.239
C 3.389 1.492 0.721
H 0.727 -1.503 -0.886
C 0.163 -0.240 0.770
C -1.232 -2.022 -0.170
H -1.647 -1.499 2.452
C -1.073 0.320 1.464
P -0.683 0.196 -1.891
C 1.116 0.944 0.788
H 4.367 1.027 0.643